Relaxed molecules, calculated positions (Å). Atoms in the order of the SMILES, hydrogens last

atom x y z
C1 0.534 1.241 -1.378
C2 -0.440 1.126 -0.466
C3 -1.207 2.293 0.075
C4 -0.753 -0.192 0.140
O5 -1.443 -0.262 1.143
C6 -0.159 -1.460 -0.445
C7 1.174 -1.771 0.225
N8 1.080 -1.995 1.559
O9 2.217 -1.822 -0.396
H10 1.105 0.392 -1.727
H11 0.804 2.211 -1.772
H12 -1.032 2.400 1.145
H13 -0.911 3.210 -0.428
H14 -2.278 2.144 -0.054
H15 -0.862 -2.263 -0.230
H16 0.012 -1.396 -1.513
H17 0.228 -1.774 2.044
H18 1.933 -2.083 2.080

Bonds of each atom but hydrogen, with their lengths:
C1: C2 1.339, H10 1.081, H11 1.081
C2: C1 1.339, C3 1.498, C4 1.484
C3: C2 1.498, H12 1.089, H13 1.087, H14 1.089
C4: C2 1.484, O5 1.219, C6 1.518
O5: C4 1.219
C6: C4 1.518, C7 1.524, H15 1.089, H16 1.083
C7: C6 1.524, N8 1.356, O9 1.215
N8: C7 1.356, H17 1.005, H18 1.003
O9: C7 1.215

Double bonds: C1=C2, C4=O5, C7=O9

SMILES: C=C(C)C(=O)CC(N)=O

---

atom x y z
C1 -0.810 1.893 -0.290
C2 -0.807 1.139 -1.405
C3 -2.086 0.886 -2.146
C4 0.430 0.527 -1.917
S5 0.414 -0.394 -3.271
C6 1.734 0.683 -1.170
C7 2.054 -0.566 -0.326
C8 1.026 -0.830 0.737
C9 -0.028 -1.712 0.507
C10 -1.023 -1.896 1.463
C11 -0.971 -1.202 2.667
C12 0.083 -0.328 2.912
C13 1.073 -0.147 1.953
H14 -1.735 2.319 0.073
H15 0.075 2.093 0.290
H16 -2.009 1.212 -3.182
H17 -2.309 -0.181 -2.172
H18 -2.909 1.409 -1.664
H19 2.525 0.811 -1.906
H20 1.729 1.564 -0.530
H21 2.125 -1.420 -1.001
H22 3.034 -0.423 0.132
H23 -0.072 -2.251 -0.431
H24 -1.834 -2.582 1.268
H25 -1.742 -1.346 3.410
H26 0.136 0.207 3.850
H27 1.894 0.533 2.150

Bonds of each atom but hydrogen, with their lengths:
C1: C2 1.346, H14 1.081, H15 1.077
C2: C1 1.346, C3 1.500, C4 1.472
C3: C2 1.500, H16 1.089, H17 1.090, H18 1.088
C4: C2 1.472, S5 1.638, C6 1.511
S5: C4 1.638
C6: C4 1.511, C7 1.541, H19 1.088, H20 1.089
C7: C6 1.541, C8 1.502, H21 1.091, H22 1.091
C8: C7 1.502, C9 1.393, C13 1.395
C9: C8 1.393, C10 1.392, H23 1.083
C10: C9 1.392, C11 1.391, H24 1.080
C11: C10 1.391, C12 1.391, H25 1.080
C12: C11 1.391, C13 1.390, H26 1.081
C13: C8 1.395, C12 1.390, H27 1.084

Double bonds: C1=C2, C4=S5
Aromatic bonds: C8:C9, C8:C13, C9:C10, C10:C11, C11:C12, C12:C13

SMILES: C=C(C)C(=S)CCc1ccccc1

---

atom x y z
C1 1.095 3.040 -0.374
C2 0.714 1.588 -0.638
C3 0.065 1.454 -2.011
C4 1.949 0.700 -0.503
C5 1.681 -0.794 -0.531
C6 2.940 -1.617 -0.389
O7 0.839 -1.115 0.608
C8 -0.430 -1.460 0.373
O9 -0.913 -1.583 -0.730
C10 -1.166 -1.715 1.665
C11 -2.677 -1.684 1.497
C12 -3.228 -0.271 1.387
O13 -2.563 0.514 0.411
H14 1.529 3.161 0.619
H15 0.223 3.690 -0.444
H16 1.829 3.384 -1.106
H17 -0.016 1.288 0.117
H18 -0.812 2.098 -2.081
H19 0.764 1.756 -2.794
H20 -0.257 0.434 -2.213
H21 2.645 0.929 -1.317
H22 2.467 0.930 0.432
H23 1.139 -1.077 -1.430
H24 3.448 -1.376 0.544
H25 2.709 -2.681 -0.396
H26 3.617 -1.405 -1.216
H27 -0.827 -0.987 2.403
H28 -0.836 -2.695 2.015
H29 -3.151 -2.169 2.352
H30 -2.947 -2.259 0.609
H31 -4.302 -0.311 1.184
H32 -3.089 0.257 2.330
H33 -2.441 -0.029 -0.374

Bonds of each atom but hydrogen, with their lengths:
C1: C2 1.524, H14 1.090, H15 1.090, H16 1.092
C2: C1 1.524, C3 1.525, C4 1.527, H17 1.092
C3: C2 1.525, H18 1.090, H19 1.092, H20 1.089
C4: C2 1.527, C5 1.518, H21 1.095, H22 1.093
C5: C4 1.518, C6 1.511, O7 1.452, H23 1.087
C6: C5 1.511, H24 1.089, H25 1.089, H26 1.090
O7: C5 1.452, C8 1.336
C8: O7 1.336, O9 1.210, C10 1.509
O9: C8 1.210
C10: C8 1.509, C11 1.521, H27 1.091, H28 1.092
C11: C10 1.521, C12 1.521, H29 1.091, H30 1.092
C12: C11 1.521, O13 1.418, H31 1.094, H32 1.090
O13: C12 1.418, H33 0.962

Double bond: C8=O9

SMILES: CC(C)C[C@@H](C)OC(=O)CCCO

---

atom x y z
C1 -0.365 -1.155 3.535
C2 -0.125 -1.441 2.078
O3 -0.770 -2.265 1.469
C4 0.975 -0.643 1.407
C5 0.893 -0.727 -0.101
C6 -0.344 -0.056 -0.630
O7 -1.063 0.638 0.057
C8 -0.621 -0.215 -2.107
S9 0.260 1.050 -3.088
C10 -0.574 2.492 -2.426
O11 1.658 1.096 -2.594
H12 -0.851 -0.181 3.619
H13 0.578 -1.095 4.079
H14 -1.005 -1.917 3.967
H15 0.917 0.392 1.747
H16 1.928 -1.039 1.764
H17 1.736 -0.233 -0.592
H18 0.893 -1.766 -0.434
H19 -0.257 -1.166 -2.491
H20 -1.684 -0.099 -2.313
H21 -1.624 2.457 -2.709
H22 -0.468 2.525 -1.345
H23 -0.087 3.347 -2.889

Bonds of each atom but hydrogen, with their lengths:
C1: C2 1.504, H12 1.092, H13 1.090, H14 1.085
C2: C1 1.504, O3 1.211, C4 1.516
O3: C2 1.211
C4: C2 1.516, C5 1.513, H15 1.091, H16 1.092
C5: C4 1.513, C6 1.503, H17 1.094, H18 1.091
C6: C5 1.503, O7 1.213, C8 1.511
O7: C6 1.213
C8: C6 1.511, S9 1.827, H19 1.088, H20 1.089
S9: C8 1.827, C10 1.793, O11 1.483
C10: S9 1.793, H21 1.088, H22 1.087, H23 1.087
O11: S9 1.483

Double bonds: C2=O3, C6=O7, S9=O11

SMILES: CC(=O)CCC(=O)C[S@@](C)=O

---

atom x y z
C1 -1.311 2.404 -1.622
P2 0.169 1.375 -1.975
C3 1.411 2.718 -2.151
C4 0.562 0.816 -0.265
C5 1.867 -0.024 -0.222
C6 1.424 -1.438 0.161
C7 0.209 -1.205 1.054
C8 -0.608 -2.455 1.306
C9 -1.731 -2.243 2.282
O10 -1.890 -1.278 2.982
O11 -2.572 -3.300 2.309
C12 -0.540 -0.106 0.298
H13 -1.126 3.111 -0.810
H14 -1.590 2.959 -2.517
H15 -2.150 1.765 -1.350
H16 1.224 3.266 -3.074
H17 1.373 3.414 -1.311
H18 2.411 2.291 -2.213
H19 0.666 1.700 0.370
H20 2.407 -0.010 -1.171
H21 2.539 0.376 0.536
H22 2.212 -2.014 0.646
H23 1.110 -1.986 -0.732
H24 0.544 -0.801 2.013
H25 0.014 -3.257 1.712
H26 -1.030 -2.841 0.375
H27 -3.244 -3.092 2.970
H28 -1.097 -0.571 -0.525
H29 -1.254 0.425 0.924

Bonds of each atom but hydrogen, with their lengths:
C1: P2 1.837, H13 1.092, H14 1.089, H15 1.089
P2: C1 1.837, C3 1.838, C4 1.841
C3: P2 1.838, H16 1.090, H17 1.092, H18 1.089
C4: P2 1.841, C5 1.553, C12 1.543, H19 1.093
C5: C4 1.553, C6 1.530, H20 1.092, H21 1.089
C6: C5 1.530, C7 1.526, H22 1.090, H23 1.094
C7: C6 1.526, C8 1.514, C12 1.530, H24 1.093
C8: C7 1.514, C9 1.503, H25 1.093, H26 1.093
C9: C8 1.503, O10 1.203, O11 1.351
O10: C9 1.203
O11: C9 1.351, H27 0.965
C12: C4 1.543, C7 1.530, H28 1.097, H29 1.088

Double bond: C9=O10

SMILES: CP(C)[C@@H]1CC[C@H](CC(=O)O)C1

---

atom x y z
C1 0.772 0.328 -3.390
C2 -0.030 -0.617 -2.907
C3 0.438 -1.855 -2.186
O4 1.649 -1.641 -1.483
C5 1.560 -0.943 -0.321
C6 0.449 -0.444 0.236
C7 0.425 0.307 1.491
C8 -0.767 0.949 1.847
C9 -0.865 1.693 3.012
C10 0.249 1.792 3.830
N11 0.160 2.575 5.064
O12 -0.912 3.104 5.325
O13 1.161 2.653 5.761
C14 1.446 1.162 3.518
C15 1.526 0.420 2.352
S16 -1.789 -0.340 -3.010
C17 -2.189 -1.788 -4.000
O18 -2.344 -0.610 -1.657
H19 1.847 0.237 -3.308
H20 0.366 1.212 -3.860
H21 -0.344 -2.208 -1.508
H22 0.663 -2.645 -2.901
H23 2.543 -0.829 0.113
H24 -0.510 -0.551 -0.256
H25 -1.625 0.860 1.192
H26 -1.780 2.191 3.291
H27 2.286 1.256 4.187
H28 2.454 -0.084 2.124
H29 -1.903 -2.685 -3.453
H30 -3.265 -1.775 -4.150
H31 -1.671 -1.723 -4.956

Bonds of each atom but hydrogen, with their lengths:
C1: C2 1.330, H19 1.082, H20 1.080
C2: C1 1.330, C3 1.507, S16 1.784
C3: C2 1.507, O4 1.417, H21 1.094, H22 1.089
O4: C3 1.417, C5 1.358
C5: O4 1.358, C6 1.339, H23 1.081
C6: C5 1.339, C7 1.463, H24 1.083
C7: C6 1.463, C8 1.400, C15 1.402
C8: C7 1.400, C9 1.386, H25 1.083
C9: C8 1.386, C10 1.386, H26 1.078
C10: C9 1.386, N11 1.464, C14 1.388
N11: C10 1.464, O12 1.224, O13 1.222
O12: N11 1.224
O13: N11 1.222
C14: C10 1.388, C15 1.384, H27 1.078
C15: C7 1.402, C14 1.384, H28 1.080
S16: C2 1.784, C17 1.799, O18 1.487
C17: S16 1.799, H29 1.089, H30 1.086, H31 1.089
O18: S16 1.487

Double bonds: C1=C2, C5=C6, N11=O12, S16=O18
Aromatic bonds: C7:C8, C7:C15, C8:C9, C9:C10, C10:C14, C14:C15

SMILES: C=C(CO/C=C/c1ccc([N+](=O)[O-])cc1)[S@@](C)=O